## Calculated electron affinities of radicals (isolated molecules, 298.15 K, ±2 kJ/mol)

radical	anion	electron affinity (kJ/mol)
CSCOC(=O)C([NH])C(C)=O	CSCOC(=O)C([NH-])C(C)=O	175
CSCOC(=O)[C](N)C(C)=O	CSCOC(=O)[C-](N)C(C)=O	194
CCCC(O)[CH]S(C)(=O)=O	CCCC(O)[CH-]S(C)(=O)=O	229
[CH2]C(=O)C(N)C(=O)OCSC	[CH2-]C(=O)C(N)C(=O)OCSC	231
[CH2]S(=O)(=O)CC(O)CCC	[CH2-]S(=O)(=O)CC(O)CCC	246
[CH2]C(=O)NC(=Nc1nncn1C(F)(F)F)C1CCNC1	[CH2-]C(=O)NC(=Nc1nncn1C(F)(F)F)C1CCNC1	255
C#CCNS(=O)(=O)CS([CH2])(=O)=O	C#CCNS(=O)(=O)CS([CH2-])(=O)=O	276
CCCC([O])CS(C)(=O)=O	CCCC([O-])CS(C)(=O)=O	281
C#CCNS(=O)(=O)[CH]S(C)(=O)=O	C#CCNS(=O)(=O)[CH-]S(C)(=O)=O	343
CC(=O)[N]C(=Nc1nncn1C(F)(F)F)C1CCNC1	CC(=O)[N-]C(=Nc1nncn1C(F)(F)F)C1CCNC1	351
[C]#CCNS(=O)(=O)CS(C)(=O)=O	[C-]#CCNS(=O)(=O)CS(C)(=O)=O	372
C#CC[N]S(=O)(=O)CS(C)(=O)=O	C#CC[N-]S(=O)(=O)CS(C)(=O)=O	375